# Calculated bonds broken and formed (isolated molecules, 298.15 K, bond dissociation enthalpies in kJ/mol, ±2 kJ/mol)

CCc1ccc2ccc(O)nc2c1 + N -> CCN + Oc1ccc2ccccc2n1; broken C-C in CCc1ccc2ccc(O)nc2c1 429.2, N-H in N 448.6; formed C-N in CCN 356.1, C-H in Oc1ccc2ccccc2n1 471.6; ΔH 877.8 - 827.7 = 50.1 kJ/mol